Heats of reaction, computed (gas phase, 298.15 K, ±1.8 kJ/mol)

reaction: type | heat of reaction (kJ/mol) | ΔG (kJ/mol)
- C=CCOC + C (methane) -> C=C (ethylene) + CCOC: exchange of groups with methane | 15.1 | 11.4
- C=CN + C=CC=C (1,3-butadiene) -> NC1CC=CCC1: Diels-Alder reaction with 1,3-butadiene | -149.6 | -89.2
- C=CN[N+](=O)[O-] + [H][H] (hydrogen) -> CCN[N+](=O)[O-]: hydrogenation of the C=C bond | -125.4 | -87.8
- C=COC (methyl vinyl ether) + [H][H] (hydrogen) -> CCOC: hydrogenation of the C=C bond | -110.7 | -76.9